# Calculated conformers (isolated molecules, atoms numbered as in the SMILES, hydrogens last, from a machine-learned potential, ±0.004 eV)

## CS[C@H](O)/C=C\C(=O)C(C)(C)C

conformer: shape | energy above the lowest (eV)
1: C1-S2-C3-O4 -62°; S2-C3-O4-H17 -71°; S2-C3-C5-C6 81°; C5-C6-C7-O8 15°; C6-C7-C9-C10 -63°; hydrogen bond O4-H···O8 1.74 Å | 0.000
2: C1-S2-C3-O4 -63°; S2-C3-O4-H17 168°; S2-C3-C5-C6 -165°; C5-C6-C7-O8 -21°; C6-C7-C9-C10 64°; hydrogen bond O4-H···O8 1.98 Å | 0.072
3: C1-S2-C3-O4 62°; S2-C3-O4-H17 53°; S2-C3-C5-C6 -86°; C5-C6-C7-O8 4°; C6-C7-C9-C10 58° | 0.089
4: C1-S2-C3-O4 62°; S2-C3-O4-H17 53°; S2-C3-C5-C6 -80°; C5-C6-C7-O8 -5°; C6-C7-C9-C10 -59° | 0.090

## CS[C@H](O)/C=C/C(=O)C=O

1: C1-S2-C3-O4 64°; S2-C3-O4-H15 49°; S2-C3-C5-C6 116°; C5-C6-C7-O8 1°; C6-C7-C9-O10 -1° | 0.000
2: C1-S2-C3-O4 67°; S2-C3-O4-H15 47°; S2-C3-C5-C6 118°; C5-C6-C7-O8 -172°; C6-C7-C9-O10 13° | 0.034
3: C1-S2-C3-O4 -66°; S2-C3-O4-H15 -49°; S2-C3-C5-C6 122°; C5-C6-C7-O8 -1°; C6-C7-C9-O10 -2° | 0.042
4: C1-S2-C3-O4 -65°; S2-C3-O4-H15 -48°; S2-C3-C5-C6 122°; C5-C6-C7-O8 176°; C6-C7-C9-O10 -7° | 0.076
5: C1-S2-C3-O4 64°; S2-C3-O4-H15 50°; S2-C3-C5-C6 -102°; C5-C6-C7-O8 -4°; C6-C7-C9-O10 0° | 0.084

## CS[C@H](O)/C=C\C(=O)C=O

1: C1-S2-C3-O4 66°; S2-C3-O4-H15 -81°; S2-C3-C5-C6 101°; C5-C6-C7-O8 -5°; C6-C7-C9-O10 1°; hydrogen bond O4-H···O8 1.75 Å | 0.000
2: C1-S2-C3-O4 -64°; S2-C3-O4-H15 -67°; S2-C3-C5-C6 91°; C5-C6-C7-O8 0°; C6-C7-C9-O10 -1°; hydrogen bond O4-H···O8 1.78 Å | 0.008
3: C1-S2-C3-O4 62°; S2-C3-O4-H15 54°; S2-C3-C5-C6 -83°; C5-C6-C7-O8 1°; C6-C7-C9-O10 1° | 0.051
4: C1-S2-C3-O4 -70°; S2-C3-O4-H15 -43°; S2-C3-C5-C6 -88°; C5-C6-C7-O8 3°; C6-C7-C9-O10 1° | 0.069
5: C1-S2-C3-O4 -64°; S2-C3-O4-H15 164°; S2-C3-C5-C6 -168°; C5-C6-C7-O8 -13°; C6-C7-C9-O10 3°; hydrogen bond O4-H···O8 2.03 Å | 0.098

## CS[C@H](O)/C=C/C(=O)CC(C)=O

1: C1-S2-C3-O4 -65°; S2-C3-O4-H17 -50°; S2-C3-C5-C6 124°; C5-C6-C7-O8 -171°; C6-C7-C9-C10 -83° | 0.000
2: C1-S2-C3-O4 65°; S2-C3-O4-H17 46°; S2-C3-C5-C6 109°; C5-C6-C7-O8 -6°; C6-C7-C9-C10 -69° | 0.013
3: C1-S2-C3-O4 66°; S2-C3-O4-H17 50°; S2-C3-C5-C6 118°; C5-C6-C7-O8 -3°; C6-C7-C9-C10 83° | 0.014
4: C1-S2-C3-O4 65°; S2-C3-O4-H17 49°; S2-C3-C5-C6 118°; C5-C6-C7-O8 3°; C6-C7-C9-C10 172° | 0.028
5: C1-S2-C3-O4 -64°; S2-C3-O4-H17 -52°; S2-C3-C5-C6 123°; C5-C6-C7-O8 3°; C6-C7-C9-C10 -76° | 0.036

## CS[C@H](O)/C=C/C(=O)CN

1: C1-S2-C3-O4 66°; S2-C3-O4-H15 48°; S2-C3-C5-C6 118°; C5-C6-C7-O8 3°; C6-C7-C9-N10 -180° | 0.000
2: C1-S2-C3-O4 65°; S2-C3-O4-H15 48°; S2-C3-C5-C6 116°; C5-C6-C7-O8 1°; C6-C7-C9-N10 178° | 0.000
3: C1-S2-C3-O4 66°; S2-C3-O4-H15 49°; S2-C3-C5-C6 118°; C5-C6-C7-O8 4°; C6-C7-C9-N10 170° | 0.028
4: C1-S2-C3-O4 -65°; S2-C3-O4-H15 -48°; S2-C3-C5-C6 123°; C5-C6-C7-O8 -2°; C6-C7-C9-N10 180° | 0.046
5: C1-S2-C3-O4 -64°; S2-C3-O4-H15 -50°; S2-C3-C5-C6 127°; C5-C6-C7-O8 3°; C6-C7-C9-N10 -179° | 0.047